A molecule relaxed and distorted: calculated positions (Å); atoms in the order of the SMILES, hydrogens last

O=[N+]([O-])NCCCO

Relaxed:
O1: at (1.267, -1.449, 2.520)
N2: at (1.062, -1.853, 1.386)
O3: at (1.560, -2.841, 0.870)
N4: at (0.153, -1.163, 0.626)
C5: at (-0.086, 0.221, 1.010)
C6: at (-0.989, 0.881, -0.019)
C7: at (-0.331, 1.132, -1.359)
O8: at (-0.039, -0.131, -1.958)
H9: at (0.331, -1.332, -0.356)
H10: at (-0.561, 0.223, 1.987)
H11: at (0.857, 0.768, 1.102)
H12: at (-1.885, 0.276, -0.165)
H13: at (-1.308, 1.844, 0.382)
H14: at (-1.004, 1.706, -1.999)
H15: at (0.590, 1.705, -1.220)
H16: at (0.384, 0.015, -2.805)

1624 meV higher:
O1: at (1.235, -1.409, 2.481)
N2: at (1.090, -1.886, 1.332)
O3: at (1.543, -2.801, 0.865)
N4: at (0.180, -1.179, 0.608)
C5: at (-0.005, 0.231, 1.031)
C6: at (-1.064, 0.938, -0.025)
C7: at (-0.278, 1.142, -1.410)
O8: at (-0.047, -0.142, -1.945)
H9: at (0.339, -1.297, -0.340)
H10: at (-0.647, 0.173, 1.953)
H11: at (0.869, 0.735, 1.038)
H12: at (-1.884, 0.372, -0.181)
H13: at (-1.309, 1.834, 0.420)
H14: at (-0.970, 1.713, -1.969)
H15: at (0.528, 1.664, -1.200)
H16: at (0.369, -0.025, -2.822)